# Calculated reaction thermochemistry (gas phase, 298.15 K, ±0.7 kcal/mol)

reaction: heat of reaction (kcal/mol)
- O=C(O)c1cc(=O)c2ccccc2o1 + O[N+](=O)[O-] (nitric acid) -> O=C(O)c1oc2ccccc2c(=O)c1[N+](=O)[O-] + O (water): -17.3
- CSC1CCC(Cl)(NN)S1 + OO (hydrogen peroxide) -> CSC1CCC(Cl)(NN)S1=O + O (water): -50.4
- O=C(O)CC1=NNCC1 + ClCl (chlorine) -> O=C(O)CC1=NNCC1Cl + Cl (hydrogen chloride): -29.9